Calculated tautomeric equilibria (gas phase, 298.15 K, ±0.5 kcal/mol)

tautomer A	tautomer B	ΔH (A to B) (kcal/mol)	ΔG (A to B) (kcal/mol)	B at equilibrium (%)
N#Cc1ccc2c(C(N)=O)c[nH]c2c1	N#Cc1ccc2c(c1)N=CC2C(N)=O	13.8	13.5	<1
N#Cc1ccc2c(C(N)=O)c[nH]c2c1	N#Cc1ccc2c(c1)N=CC2C(=N)O	25.8	25.9	<1
N#Cc1ccc2c(C(N)=O)c[nH]c2c1	N#Cc1ccc2c(C(=N)O)c[nH]c2c1	11.2	11.4	<1
N#Cc1ccc2c(C(N)=O)c[nH]c2c1	N#Cc1ccc2c(c1)N=CC2=C(N)O	21.4	21.2	<1
C=CC=CNC(C=C)C(F)F	C=CCC=NC(C=C)C(F)F	0.4	-0.5	69
CSC1CCC(CCO)C1=O	CSC1CCC(CCO)=C1O	7.2	6.6	<1
CSC1CCC(CCO)C1=O	CSC1=C(O)C(CCO)CC1	8.6	7.6	<1
CC(=O)NC=C(C)C(C)(C)C	CC(=O)N=CC(C)C(C)(C)C	7.6	8.0	<1
CC(=O)NC=C(C)C(C)(C)C	C=C(O)N=CC(C)C(C)(C)C	22.9	24.0	<1
CC(=O)NC=C(C)C(C)(C)C	C=C(O)NC=C(C)C(C)(C)C	24.3	24.8	<1
CC(=O)NC=C(C)C(C)(C)C	CC(=CN=C(C)O)C(C)(C)C	11.6	12.1	<1
C=COC(=O)CC(C)C	C=COC(O)=CC(C)C	25.6	25.2	<1
O=C(O)C1CCCC(Cl)C1	OC(O)=C1CCCC(Cl)C1	25.1	24.3	<1